Calculated bonds broken and formed (gas phase, 298.15 K, bond dissociation enthalpies in kcal/mol, machine-learned potential, ±0.4 kcal/mol)

ethynylcyclopropane, C#CC1CC1 + ammonia, N -> aminocyclopropane, NC1CC1 + acetylene, C#C; broken C-C in ethynylcyclopropane, C#CC1CC1 134.4, N-H in ammonia, N 107.2; formed C-N in aminocyclopropane, NC1CC1 95.6, C-H in acetylene, C#C 133.2; ΔH 241.6 - 228.8 = 12.8 kcal/mol